Reaction enthalpies from bond strengths, computed (isolated molecules, 298.15 K, bond dissociation enthalpies in kcal/mol, ±0.5 kcal/mol)

C#CC1CCCC1C(C)=O + chloromethane (CCl) -> propyne (C#CC) + CC(=O)C1CCCC1Cl: ΔH -3.4 kcal/mol
  broken: C-C in C#CC1CCCC1C(C)=O 122.5, C-Cl in chloromethane (CCl) 83.6
  formed: C-C in propyne (C#CC) 126.2, C-Cl in CC(=O)C1CCCC1Cl 83.3